Reaction enthalpies from bond strengths, computed (isolated molecules, 298.15 K, bond dissociation enthalpies in kcal/mol, ±0.5 kcal/mol)

CC(=O)Nc1ccc(F)nn1 + S (hydrogen sulfide) → Fc1ccc(S)nn1 + CC(N)=O (acetamide); broken C-N in CC(=O)Nc1ccc(F)nn1 112.6, S-H in S (hydrogen sulfide) 90.9; formed C-S in Fc1ccc(S)nn1 86.5, N-H in CC(N)=O (acetamide) 111.6; ΔH 203.5 - 198.1 = 5.4 kcal/mol